# Computed bonds broken and formed (gas phase, 298.15 K, bond dissociation enthalpies in kJ/mol, ±2 kJ/mol)

Nc1ccccc1CO + chlorine, ClCl -> OCCl + Nc1ccccc1Cl
Broken: C-C in Nc1ccccc1CO 428.0, Cl-Cl in chlorine, ClCl 242.0
Formed: C-Cl in OCCl 348.1, C-Cl in Nc1ccccc1Cl 412.5
ΔH = 670.0 - 760.6 = -90.6 kJ/mol